Bond strengths of CC(=O)C1CCN(N)C1, calculated (isolated molecules, 298.15 K, machine-learned potential, ±2 kJ/mol)

| bond | radicals formed | bond dissociation enthalpy (kJ/mol) |
| --- | --- | --- |
| C-H | CC(=O)C1[CH]CN(N)C1 + [H] | 412.1 |
| C-H | [CH2]C(=O)C1CCN(N)C1 + [H] | 402.9 |
| C-H | CC(=O)C1C[CH]N(N)C1 + [H] | 386.4 |
| C-H | CC(=O)C1[CH]N(N)CC1 + [H] | 377.7 |
| C-H | CC(=O)[C]1CCN(N)C1 + [H] | 367.5 |
| C-C | [CH3] + NN1CCC([C]=O)C1 | 355.3 |
| N-H | CC(=O)C1CCN([NH])C1 + [H] | 343.6 |
| C-C | C[C]=O + NN1C[CH]CC1 | 340.5 |
| N-N | CC(=O)C1CC[N]C1 + [NH2] | 257.4 |